## Bond lengths and angles, calculated (gas phase, atoms numbered as in the SMILES, hydrogens last)

### N#C[C@H]1CN[C@H](CO)[C@@H]2SCCCC[C@H]21

{"bond": "N1#C2", "length_angstrom": 1.157}
{"bond": "C2-C3", "length_angstrom": 1.468}
{"bond": "C3-C4", "length_angstrom": 1.535}
{"bond": "C4-N5", "length_angstrom": 1.452}
{"bond": "N5-C6", "length_angstrom": 1.466}
{"bond": "C6-C7", "length_angstrom": 1.528}
{"bond": "C7-O8", "length_angstrom": 1.410}
{"bond": "C6-C9", "length_angstrom": 1.540}
{"bond": "C9-S10", "length_angstrom": 1.818}
{"bond": "S10-C11", "length_angstrom": 1.808}
{"bond": "C11-C12", "length_angstrom": 1.526}
{"bond": "C12-C13", "length_angstrom": 1.526}
{"bond": "C13-C14", "length_angstrom": 1.533}
{"bond": "C14-C15", "length_angstrom": 1.531}
{"bond": "C15-C3", "length_angstrom": 1.544}
{"bond": "C15-C9", "length_angstrom": 1.532}
{"bond": "C3-H16", "length_angstrom": 1.092}
{"bond": "C4-H17", "length_angstrom": 1.091}
{"bond": "C4-H18", "length_angstrom": 1.088}
{"bond": "N5-H19", "length_angstrom": 1.012}
{"bond": "C6-H20", "length_angstrom": 1.091}
{"bond": "C7-H21", "length_angstrom": 1.089}
{"bond": "C7-H22", "length_angstrom": 1.096}
{"bond": "O8-H23", "length_angstrom": 0.966}
{"bond": "C9-H24", "length_angstrom": 1.095}
{"bond": "C11-H25", "length_angstrom": 1.089}
{"bond": "C11-H26", "length_angstrom": 1.091}
{"bond": "C12-H27", "length_angstrom": 1.093}
{"bond": "C12-H28", "length_angstrom": 1.091}
{"bond": "C13-H29", "length_angstrom": 1.091}
{"bond": "C13-H30", "length_angstrom": 1.091}
{"bond": "C14-H31", "length_angstrom": 1.093}
{"bond": "C14-H32", "length_angstrom": 1.094}
{"bond": "C15-H33", "length_angstrom": 1.094}

{"angle": "N1-C2-C3", "value_degrees": 177.1}
{"angle": "C2-C3-C4", "value_degrees": 109.3}
{"angle": "C2-C3-C15", "value_degrees": 110.7}
{"angle": "C4-C3-C15", "value_degrees": 110.7}
{"angle": "C3-C4-N5", "value_degrees": 113.2}
{"angle": "C4-N5-C6", "value_degrees": 113.7}
{"angle": "N5-C6-C7", "value_degrees": 108.0}
{"angle": "N5-C6-C9", "value_degrees": 113.0}
{"angle": "C7-C6-C9", "value_degrees": 114.2}
{"angle": "C6-C7-O8", "value_degrees": 110.1}
{"angle": "C6-C9-S10", "value_degrees": 108.0}
{"angle": "C6-C9-C15", "value_degrees": 112.7}
{"angle": "S10-C9-C15", "value_degrees": 115.1}
{"angle": "C9-S10-C11", "value_degrees": 99.4}

### N#C[C@H]1CN[C@H](CO)[C@@H]2SCCCC[C@@H]21

{"bond": "N1#C2", "length_angstrom": 1.157}
{"bond": "C2-C3", "length_angstrom": 1.464}
{"bond": "C3-C4", "length_angstrom": 1.539}
{"bond": "C4-N5", "length_angstrom": 1.452}
{"bond": "N5-C6", "length_angstrom": 1.460}
{"bond": "C6-C7", "length_angstrom": 1.518}
{"bond": "C7-O8", "length_angstrom": 1.413}
{"bond": "C6-C9", "length_angstrom": 1.531}
{"bond": "C9-S10", "length_angstrom": 1.822}
{"bond": "S10-C11", "length_angstrom": 1.812}
{"bond": "C11-C12", "length_angstrom": 1.521}
{"bond": "C12-C13", "length_angstrom": 1.530}
{"bond": "C13-C14", "length_angstrom": 1.533}
{"bond": "C14-C15", "length_angstrom": 1.533}
{"bond": "C15-C3", "length_angstrom": 1.540}
{"bond": "C15-C9", "length_angstrom": 1.533}
{"bond": "C3-H16", "length_angstrom": 1.095}
{"bond": "C4-H17", "length_angstrom": 1.089}
{"bond": "C4-H18", "length_angstrom": 1.092}
{"bond": "N5-H19", "length_angstrom": 1.016}
{"bond": "C6-H20", "length_angstrom": 1.096}
{"bond": "C7-H21", "length_angstrom": 1.090}
{"bond": "C7-H22", "length_angstrom": 1.094}
{"bond": "O8-H23", "length_angstrom": 0.963}
{"bond": "C9-H24", "length_angstrom": 1.092}
{"bond": "C11-H25", "length_angstrom": 1.090}
{"bond": "C11-H26", "length_angstrom": 1.092}
{"bond": "C12-H27", "length_angstrom": 1.092}
{"bond": "C12-H28", "length_angstrom": 1.093}
{"bond": "C13-H29", "length_angstrom": 1.090}
{"bond": "C13-H30", "length_angstrom": 1.094}
{"bond": "C14-H31", "length_angstrom": 1.093}
{"bond": "C14-H32", "length_angstrom": 1.091}
{"bond": "C15-H33", "length_angstrom": 1.097}

{"angle": "N1-C2-C3", "value_degrees": 178.1}
{"angle": "C2-C3-C4", "value_degrees": 109.8}
{"angle": "C2-C3-C15", "value_degrees": 110.8}
{"angle": "C4-C3-C15", "value_degrees": 112.6}
{"angle": "C3-C4-N5", "value_degrees": 112.4}
{"angle": "C4-N5-C6", "value_degrees": 111.3}
{"angle": "N5-C6-C7", "value_degrees": 108.3}
{"angle": "N5-C6-C9", "value_degrees": 113.4}
{"angle": "C7-C6-C9", "value_degrees": 115.0}
{"angle": "C6-C7-O8", "value_degrees": 110.4}
{"angle": "C6-C9-S10", "value_degrees": 112.0}
{"angle": "C6-C9-C15", "value_degrees": 110.0}
{"angle": "S10-C9-C15", "value_degrees": 112.3}
{"angle": "C9-S10-C11", "value_degrees": 98.3}